**Bond dissociation enthalpy by substituent (computed, gas phase, 298.15 K, from a machine-learned potential, ±0.5 kcal/mol)**

{"substituent": "H", "molecule": "COC(C)(CC(=O)O)OC", "product": "CO[C](CC(=O)O)OC + [CH3]", "bond_dissociation_enthalpy_kcal_per_mol": 88.6}
{"substituent": "methyl", "molecule": "CCC(CC(=O)O)(OC)OC", "product": "[CH2]C + CO[C](CC(=O)O)OC", "bond_dissociation_enthalpy_kcal_per_mol": 87.7}
{"substituent": "4-pyridyl", "molecule": "COC(CC(=O)O)(Cc1ccncc1)OC", "product": "CO[C](CC(=O)O)OC + [CH2]c1ccncc1", "bond_dissociation_enthalpy_kcal_per_mol": 77.1}
{"substituent": "methoxymethyl", "molecule": "COCCC(CC(=O)O)(OC)OC", "product": "[CH2]COC + CO[C](CC(=O)O)OC", "bond_dissociation_enthalpy_kcal_per_mol": 88.5}
{"substituent": "fluoro", "molecule": "COC(CF)(CC(=O)O)OC", "product": "CO[C](CC(=O)O)OC + [CH2]F", "bond_dissociation_enthalpy_kcal_per_mol": 87.0}

{"substituent": "cyanomethyl", "molecule": "N#CCNC(=O)Nc1ccc(F)cc1", "product": "N#CCNC(=O)[N]c1ccc(F)cc1 + [H]", "bond_dissociation_enthalpy_kcal_per_mol": 90.5}
{"substituent": "trimethylsilyl", "molecule": "C[Si](C)(C)NC(=O)Nc1ccc(F)cc1", "product": "C[Si](C)(C)NC(=O)[N]c1ccc(F)cc1 + [H]", "bond_dissociation_enthalpy_kcal_per_mol": 91.1}
{"substituent": "allyl", "molecule": "C=CCNC(=O)Nc1ccc(F)cc1", "product": "C=CCNC(=O)[N]c1ccc(F)cc1 + [H]", "bond_dissociation_enthalpy_kcal_per_mol": 90.4}
{"substituent": "vinyl", "molecule": "C=CNC(=O)Nc1ccc(F)cc1", "product": "C=CNC(=O)[N]c1ccc(F)cc1 + [H]", "bond_dissociation_enthalpy_kcal_per_mol": 90.1}
{"substituent": "benzyl", "molecule": "O=C(NCc1ccccc1)Nc1ccc(F)cc1", "product": "O=C([N]c1ccc(F)cc1)NCc1ccccc1 + [H]", "bond_dissociation_enthalpy_kcal_per_mol": 90.9}

{"substituent": "acetamido", "molecule": "CC(=O)NN1CCN(C)CC1", "product": "CC(=O)NN1C[CH]N(C)CC1 + [H]", "bond_dissociation_enthalpy_kcal_per_mol": 93.0}
{"substituent": "isopropyl", "molecule": "CC(C)N1CCN(C)CC1", "product": "CC(C)N1C[CH]N(C)CC1 + [H]", "bond_dissociation_enthalpy_kcal_per_mol": 93.2}
{"substituent": "H", "molecule": "CN1CCNCC1", "product": "CN1[CH]CNCC1 + [H]", "bond_dissociation_enthalpy_kcal_per_mol": 92.6}
{"substituent": "hydroxy", "molecule": "CN1CCN(O)CC1", "product": "CN1[CH]CN(O)CC1 + [H]", "bond_dissociation_enthalpy_kcal_per_mol": 93.0}
{"substituent": "mercapto", "molecule": "CN1CCN(S)CC1", "product": "CN1[CH]CN(S)CC1 + [H]", "bond_dissociation_enthalpy_kcal_per_mol": 91.0}